Calculated positions (pm), a molecule relaxed and distorted. Atoms in the order of the SMILES, hydrogens last

CC[C@@H]1C(=O)NC(=O)[C@@H]1C(N)=O

880 zJ higher:
atom x y z
C1 108.9 117.9 126.0
C2 -18.0 38.7 172.5
C3 -58.8 -89.3 88.5
C4 75.4 -190.3 86.8
O5 116.6 -248.6 160.7
N6 129.7 -162.2 -62.6
C7 43.0 -77.8 -137.7
O8 83.7 -48.5 -252.0
C9 -89.4 -56.9 -60.9
C10 -146.6 82.4 -94.3
N11 -92.3 138.5 -205.3
O12 -242.3 130.8 -27.7
H13 110.0 191.6 192.5
H14 71.0 167.6 23.8
H15 191.2 45.7 115.7
H16 -93.6 94.5 179.3
H17 14.4 -18.8 275.4
H18 -154.5 -132.3 121.6
H19 203.4 -202.7 -86.6
H20 -152.1 -124.6 -119.9
H21 -40.7 100.9 -273.2
H22 -138.2 215.5 -227.4

Relaxed:
atom x y z
C1 100.1 115.9 125.4
C2 -17.9 31.3 171.9
C3 -50.9 -86.5 79.2
C4 70.3 -177.9 73.1
O5 117.4 -244.1 161.8
N6 124.6 -167.4 -54.6
C7 53.2 -86.9 -139.9
O8 88.6 -55.8 -251.5
C9 -76.7 -51.9 -68.8
C10 -138.9 84.6 -96.3
N11 -94.1 149.3 -205.8
O12 -226.4 127.2 -23.3
H13 116.5 198.1 194.7
H14 82.6 159.7 27.1
H15 192.3 57.8 121.0
H16 -107.0 93.0 180.7
H17 3.8 -11.1 270.0
H18 -133.9 -142.1 122.0
H19 212.1 -210.2 -80.6
H20 -149.5 -123.4 -108.3
H21 -26.5 105.8 -266.6
H22 -139.8 234.9 -231.1